**Bond dissociation enthalpies (calculated, gas phase, 298.15 K, ±0.5 kcal/mol)**

CC1C(=O)NC(=O)C1S:

| bond | radicals formed | bond dissociation enthalpy (kcal/mol) |
| --- | --- | --- |
| C-S | CC1[CH]C(=O)NC1=O + [SH] | 68.0 |
| C-H | CC1[C](S)C(=O)NC1=O + [H] | 82.8 |
| C-C | [CH3] + O=C1[CH]C(S)C(=O)N1 | 85.7 |
| S-H | CC1C(=O)NC(=O)C1[S] + [H] | 88.9 |
| C-H | C[C]1C(=O)NC(=O)C1S + [H] | 90.2 |
| C-H | [CH2]C1C(=O)NC(=O)C1S + [H] | 102.3 |
| N-H | CC1C(=O)[N]C(=O)C1S + [H] | 122.6 |

NCN1C=CNC=C1:

| bond | radicals formed | bond dissociation enthalpy (kcal/mol) |
| --- | --- | --- |
| C-N | [CH2]N + C1=CNC=C[N]1 | 44.2 |
| N-H | NCN1C=C[N]C=C1 + [H] | 62.3 |
| C-N | [NH2] + [CH2]N1C=CNC=C1 | 79.1 |
| C-H | N[CH]N1C=CNC=C1 + [H] | 92.1 |
| C-H | NCN1[C]=CNC=C1 + [H] | 98.0 |
| C-H | NCN1C=[C]NC=C1 + [H] | 99.3 |
| N-H | [NH]CN1C=CNC=C1 + [H] | 101.8 |